## Bonds broken and formed (calculated, gas phase, 298.15 K, bond dissociation enthalpies in kJ/mol, machine-learned potential, ±2 kJ/mol)

O=[N+]([O-])c1cnccc1F + OO -> O + O=[N+]([O-])c1cncc(O)c1F: ΔH -271 kJ/mol
  broken: H-C in O=[N+]([O-])c1cnccc1F 486, O-O in OO 210
  formed: H-O in O 496, C-O in O=[N+]([O-])c1cncc(O)c1F 471

CN(C)CN(C)C=O + C -> CC + CN(C)CNC=O: ΔH -4 kJ/mol
  broken: C-N in CN(C)CN(C)C=O 389, C-H in C 438
  formed: C-C in CC 377, N-H in CN(C)CNC=O 454

NNC1CCSC1 + S -> NS + NC1CCSC1: ΔH -50 kJ/mol
  broken: N-N in NNC1CCSC1 271, S-H in S 380
  formed: N-S in NS 279, N-H in NC1CCSC1 422

O=C(C=Cc1ccncc1)OCC1CC1 + F -> FCC1CC1 + O=C(O)C=Cc1ccncc1: ΔH 15 kJ/mol
  broken: C-O in O=C(C=Cc1ccncc1)OCC1CC1 368, F-H in F 570
  formed: C-F in FCC1CC1 462, O-H in O=C(O)C=Cc1ccncc1 461